## Calculated reaction enthalpies from bond strengths (gas phase, 298.15 K, bond dissociation enthalpies in kJ/mol, ±2 kJ/mol)

CC#Cc1cc(N)on1 + Br (hydrogen bromide) -> CBr (bromomethane) + C#Cc1cc(N)on1
Broken: C-C in CC#Cc1cc(N)on1 532, Br-H in Br (hydrogen bromide) 365
Formed: C-Br in CBr (bromomethane) 294, C-H in C#Cc1cc(N)on1 560
ΔH = 897 - 854 = 43 kJ/mol